Bond lengths and angles of O=C(Oc1cnccc1C(=O)Nc1nnon1)c1cnsn1, calculated (isolated molecules, atoms numbered as in the SMILES, hydrogens last)

bond     length (Å)
O1=C2    1.195
C2-O3    1.360
O3-C4    1.386
C4:C5    1.391
C5:N6    1.330
N6:C7    1.336
C7:C8    1.385
C8:C9    1.393
C9-C10   1.509
C10=O11  1.208
C10-N12  1.379
N12-C13  1.373
C13:N14  1.384
N14:N15  1.256
N15:O16  1.371
O16:N17  1.372
C2-C18   1.479
C18:C19  1.415
C19:N20  1.322
N20:S21  1.626
S21:N22  1.616
C9:C4    1.392
N17:C13  1.303
N22:C18  1.326
C5-H23   1.080
C7-H24   1.081
C8-H25   1.080
N12-H26  1.012
C19-H27  1.078

angle      value (degrees)
O1-C2-O3   125.9
O1-C2-C18  125.0
O3-C2-C18  109.1
C2-O3-C4   121.0
O3-C4-C5   121.6
O3-C4-C9   117.8
C5-C4-C9   120.5
C4-C5-N6   122.5
C5-N6-C7   117.5
N6-C7-C8   123.5
C7-C8-C9   119.7
C8-C9-C10  115.8
C8-C9-C4   116.3
C10-C9-C4  128.0